Computed conformers (isolated molecules, atoms numbered as in the SMILES, hydrogens last, ±0.1 kcal/mol):

C=C[C@H](S/C=C/[S@@](C)=O)C(F)F:

conformer: shape, relative energy (kcal/mol)
1: C1-C2-C3-S4 -113°; C2-C3-S4-C5 73°; C3-S4-C5-C6 174°; C5-C6-S7-C8 -114°; C2-C3-C10-F11 58°, 0.00
2: C1-C2-C3-S4 -116°; C2-C3-S4-C5 167°; C3-S4-C5-C6 161°; C5-C6-S7-C8 -115°; C2-C3-C10-F11 51°, 0.59
3: C1-C2-C3-S4 114°; C2-C3-S4-C5 -59°; C3-S4-C5-C6 -166°; C5-C6-S7-C8 -120°; C2-C3-C10-F11 -58°, 0.60
4: C1-C2-C3-S4 -116°; C2-C3-S4-C5 -49°; C3-S4-C5-C6 163°; C5-C6-S7-C8 -112°; C2-C3-C10-F11 66°, 1.34
5: C1-C2-C3-S4 8°; C2-C3-S4-C5 69°; C3-S4-C5-C6 -178°; C5-C6-S7-C8 -117°; C2-C3-C10-F11 -172°, 1.57

C=C[C@H](S/C=C\[S@](C)=O)C(F)F:

1: C1-C2-C3-S4 119°; C2-C3-S4-C5 -57°; C3-S4-C5-C6 -164°; C5-C6-S7-C8 -102°; C2-C3-C10-F11 -59°, 0.00
2: C1-C2-C3-S4 -116°; C2-C3-S4-C5 70°; C3-S4-C5-C6 -171°; C5-C6-S7-C8 -103°; C2-C3-C10-F11 57°, 0.08
3: C1-C2-C3-S4 -122°; C2-C3-S4-C5 158°; C3-S4-C5-C6 178°; C5-C6-S7-C8 -94°; C2-C3-C10-F11 61°, 0.62
4: C1-C2-C3-S4 -14°; C2-C3-S4-C5 -62°; C3-S4-C5-C6 -159°; C5-C6-S7-C8 -96°; C2-C3-C10-F11 -51°, 0.85
5: C1-C2-C3-S4 107°; C2-C3-S4-C5 154°; C3-S4-C5-C6 159°; C5-C6-S7-C8 -86°; C2-C3-C10-F11 70°, 1.08

C=C[C@H](S/C=C\[S@@](C)=O)C(F)F:

1: C1-C2-C3-S4 -115°; C2-C3-S4-C5 70°; C3-S4-C5-C6 159°; C5-C6-S7-C8 102°; C2-C3-C10-F11 -60°, 0.00
2: C1-C2-C3-S4 -4°; C2-C3-S4-C5 160°; C3-S4-C5-C6 166°; C5-C6-S7-C8 105°; C2-C3-C10-F11 -173°, 0.59
3: C1-C2-C3-S4 113°; C2-C3-S4-C5 157°; C3-S4-C5-C6 167°; C5-C6-S7-C8 105°; C2-C3-C10-F11 -61°, 1.01
4: C1-C2-C3-S4 -12°; C2-C3-S4-C5 -63°; C3-S4-C5-C6 -162°; C5-C6-S7-C8 88°; C2-C3-C10-F11 -170°, 1.23
5: C1-C2-C3-S4 1°; C2-C3-S4-C5 79°; C3-S4-C5-C6 169°; C5-C6-S7-C8 105°; C2-C3-C10-F11 -55°, 1.39

CNC1(N)CCCC1:

1: C1-N2-C3-N4 69°; N2-C3-N4-H13 47°, 0.00
2: C1-N2-C3-N4 57°; N2-C3-N4-H13 -174°, 0.65
3: C1-N2-C3-N4 -68°; N2-C3-N4-H13 -63°, 0.90
4: C1-N2-C3-N4 61°; N2-C3-N4-H13 -80°, 1.01
5: C1-N2-C3-N4 -176°; N2-C3-N4-H13 49°, 1.02